**Reaction enthalpies from bond strengths, computed (isolated molecules, 298.15 K, bond dissociation enthalpies in kJ/mol, from a machine-learned potential, ±2 kJ/mol)**

COC(=O)CC=NCS + Br → SCBr + COC(=O)CC=N; broken C-N in COC(=O)CC=NCS 289, Br-H in Br 365; formed C-Br in SCBr 261, N-H in COC(=O)CC=N 379; ΔH 654 - 640 = 14 kJ/mol

COC(=O)CC=NCSC + N → COC(N)=O + CC=NCSC; broken C-C in COC(=O)CC=NCSC 341, N-H in N 449; formed C-N in COC(N)=O 436, C-H in CC=NCSC 380; ΔH 790 - 816 = -26 kJ/mol

COC(=O)CC=NC[N+](=O)[O-] + F → CF + O=C(O)CC=NC[N+](=O)[O-]; broken C-O in COC(=O)CC=NC[N+](=O)[O-] 376, F-H in F 570; formed C-F in CF 461, O-H in O=C(O)CC=NC[N+](=O)[O-] 466; ΔH 946 - 927 = 19 kJ/mol

COC(=O)CN=CCC=O + F → COC(=O)CF + N=CCC=O; broken C-N in COC(=O)CN=CCC=O 292, F-H in F 570; formed C-F in COC(=O)CF 436, N-H in N=CCC=O 378; ΔH 862 - 814 = 48 kJ/mol

COC(=O)CN=CCCN + O → NCCO + C=NCC(=O)OC; broken C-C in COC(=O)CN=CCCN 390, O-H in O 496; formed C-O in NCCO 405, C-H in C=NCC(=O)OC 408; ΔH 886 - 813 = 73 kJ/mol

COC(=O)CN=CCCc1ccccc1 + O → ON=CCCc1ccccc1 + COC(C)=O; broken N-C in COC(=O)CN=CCCc1ccccc1 293, O-H in O 496; formed N-O in ON=CCCc1ccccc1 257, C-H in COC(C)=O 412; ΔH 789 - 669 = 120 kJ/mol

COC(=O)CN=CCNC(C)=O + OO → COO + CC(=O)NCC=NCC(=O)O; broken O-C in COC(=O)CN=CCNC(C)=O 419, O-O in OO 210; formed O-O in COO 184, C-O in CC(=O)NCC=NCC(=O)O 456; ΔH 629 - 640 = -11 kJ/mol